**Calculated conformers (isolated molecules, atoms numbered as in the SMILES, hydrogens last, from a machine-learned potential, ±0.4 kJ/mol)**

**COC(=O)CNC(=O)[C@@H](N)C(C)C**

conformer: shape | relative energy (kJ/mol)
1: C1-O2-C3-O4 1°; O2-C3-C5-N6 179°; C3-C5-N6-C7 -170°; C5-N6-C7-O8 -5°; N6-C7-C9-N10 11° | 0.0
2: C1-O2-C3-O4 1°; O2-C3-C5-N6 172°; C3-C5-N6-C7 -72°; C5-N6-C7-O8 -18°; N6-C7-C9-N10 -39° | 2.1
3: C1-O2-C3-O4 0°; O2-C3-C5-N6 -180°; C3-C5-N6-C7 92°; C5-N6-C7-O8 7°; N6-C7-C9-N10 -15° | 2.9
4: C1-O2-C3-O4 -1°; O2-C3-C5-N6 -177°; C3-C5-N6-C7 75°; C5-N6-C7-O8 15°; N6-C7-C9-N10 -28° | 3.9
5: C1-O2-C3-O4 0°; O2-C3-C5-N6 -179°; C3-C5-N6-C7 -170°; C5-N6-C7-O8 -3°; N6-C7-C9-N10 -33° | 4.4

**COC(=O)CNC(=O)[C@@H](N)C(F)(F)F**

1: C1-O2-C3-O4 0°; O2-C3-C5-N6 -179°; C3-C5-N6-C7 -179°; C5-N6-C7-O8 -1°; N6-C7-C9-N10 17° | 0.0
2: C1-O2-C3-O4 -1°; O2-C3-C5-N6 -175°; C3-C5-N6-C7 80°; C5-N6-C7-O8 16°; N6-C7-C9-N10 34°; hydrogen bond N6-H···N10 2.16 Å | 0.7
3: C1-O2-C3-O4 0°; O2-C3-C5-N6 179°; C3-C5-N6-C7 -158°; C5-N6-C7-O8 -1°; N6-C7-C9-N10 -23° | 3.0

**COC(=O)CNC(=O)[C@@H](N)C(N)=O**

1: C1-O2-C3-O4 0°; O2-C3-C5-N6 179°; C3-C5-N6-C7 -164°; C5-N6-C7-O8 -1°; N6-C7-C9-N10 -4°; hydrogen bond N10-H···O13 2.07 Å; hydrogen bond N12-H···O8 2.00 Å | 0.0
2: C1-O2-C3-O4 -1°; O2-C3-C5-N6 -176°; C3-C5-N6-C7 74°; C5-N6-C7-O8 10°; N6-C7-C9-N10 -3°; hydrogen bond N6-H···N10 2.12 Å; hydrogen bond N10-H···O13 2.05 Å; hydrogen bond N12-H···O8 2.00 Å | 1.7
3: C1-O2-C3-O4 0°; O2-C3-C5-N6 -179°; C3-C5-N6-C7 101°; C5-N6-C7-O8 8°; N6-C7-C9-N10 -2°; hydrogen bond N6-H···N10 2.10 Å; hydrogen bond N10-H···O13 2.06 Å; hydrogen bond N12-H···O8 2.00 Å | 2.9
4: C1-O2-C3-O4 0°; O2-C3-C5-N6 -175°; C3-C5-N6-C7 77°; C5-N6-C7-O8 10°; N6-C7-C9-N10 -165°; hydrogen bond N6-H···O13 2.01 Å; hydrogen bond N10-H···O8 2.08 Å | 3.3